Conformers (computed, isolated molecules, atoms numbered as in the SMILES, hydrogens last, ±0.4 kJ/mol)

**Nc1csc(CO)n1**

conformer	shape	ΔE (kJ/mol)
1	H9-N1-C2-C3 159°; S4-C5-C6-O7 -164°; C5-C6-O7-H14 -20°; hydrogen bond O7-H···N8 2.12 Å	0.00
2	H9-N1-C2-C3 30°; S4-C5-C6-O7 -15°; C5-C6-O7-H14 164°	5.95
3	H9-N1-C2-C3 30°; S4-C5-C6-O7 -88°; C5-C6-O7-H14 58°	8.36

**CC(=O)NCC(C)(C)C(C)=O**

conformer	shape	ΔE (kJ/mol)
1	C1-C2-N4-C5 178°; C2-N4-C5-C6 102°; N4-C5-C6-C7 -62°; C5-C6-C9-C10 -171°	0.00
2	C1-C2-N4-C5 180°; C2-N4-C5-C6 -102°; N4-C5-C6-C7 176°; C5-C6-C9-C10 -170°	0.65
3	C1-C2-N4-C5 170°; C2-N4-C5-C6 -91°; N4-C5-C6-C7 177°; C5-C6-C9-C10 80°	5.44
4	C1-C2-N4-C5 172°; C2-N4-C5-C6 -110°; N4-C5-C6-C7 52°; C5-C6-C9-C10 -101°; hydrogen bond N4-H···O11 2.28 Å	9.61
5	C1-C2-N4-C5 173°; C2-N4-C5-C6 -110°; N4-C5-C6-C7 54°; C5-C6-C9-C10 -96°	9.64

**C=CCC(=O)/C=C/CC#N**

conformer	shape	ΔE (kJ/mol)
1	C1-C2-C3-C4 -112°; C2-C3-C4-O5 -109°; C3-C4-C6-C7 179°; C6-C7-C8-C9 1°	0.00
2	C1-C2-C3-C4 -129°; C2-C3-C4-O5 -5°; C3-C4-C6-C7 -179°; C6-C7-C8-C9 0°	0.48
3	C1-C2-C3-C4 19°; C2-C3-C4-O5 -107°; C3-C4-C6-C7 -179°; C6-C7-C8-C9 2°	3.60
4	C1-C2-C3-C4 -127°; C2-C3-C4-O5 -96°; C3-C4-C6-C7 -2°; C6-C7-C8-C9 -2°	5.06
5	C1-C2-C3-C4 -129°; C2-C3-C4-O5 -4°; C3-C4-C6-C7 1°; C6-C7-C8-C9 1°	5.40

**C=CCC(=O)/C=C\CC#N**

conformer	shape	ΔE (kJ/mol)
1	C1-C2-C3-C4 -117°; C2-C3-C4-O5 -111°; C3-C4-C6-C7 175°; C6-C7-C8-C9 -174°	0.00
2	C1-C2-C3-C4 -115°; C2-C3-C4-O5 -108°; C3-C4-C6-C7 179°; C6-C7-C8-C9 -178°	0.01
3	C1-C2-C3-C4 -115°; C2-C3-C4-O5 -112°; C3-C4-C6-C7 -176°; C6-C7-C8-C9 174°	0.17
4	C1-C2-C3-C4 130°; C2-C3-C4-O5 7°; C3-C4-C6-C7 175°; C6-C7-C8-C9 -171°	0.41
5	C1-C2-C3-C4 128°; C2-C3-C4-O5 3°; C3-C4-C6-C7 -176°; C6-C7-C8-C9 173°	0.51

**CC(=O)[C@]12C[C@](C=O)([C@H](O)c3cc[nH]c3)CC[C@@H]1CCCN2**

conformer	shape	ΔE (kJ/mol)
1	C1-C2-C4-C5 -71°; C5-C6-C7-O8 -14°; C5-C6-C9-O10 172°; C6-C9-O10-H30 -165°; C6-C9-C11-C12 -147°; C2 on C4 axial; N22 on C4 equatorial; C7 on C6 equatorial; C9 on C6 axial; C19 on C18 equatorial; C2 on C4 axial; C5 on C4 equatorial; C17 on C18 equatorial	0.00
2	C1-C2-C4-C5 -50°; C5-C6-C7-O8 -33°; C5-C6-C9-O10 54°; C6-C9-O10-H30 41°; C6-C9-C11-C12 -76°; hydrogen bond O10-H···O8 2.17 Å	7.58
3	C1-C2-C4-C5 -64°; C5-C6-C7-O8 15°; C5-C6-C9-O10 65°; C6-C9-O10-H30 -180°; C6-C9-C11-C12 -81°	9.56
4	C1-C2-C4-C5 -77°; C5-C6-C7-O8 -11°; C5-C6-C9-O10 171°; C6-C9-O10-H30 -166°; C6-C9-C11-C12 -142°	17.74
5	C1-C2-C4-C5 -61°; C5-C6-C7-O8 115°; C5-C6-C9-O10 -54°; C6-C9-O10-H30 -77°; C6-C9-C11-C12 164°; C2 on C4 axial; N22 on C4 equatorial; C7 on C6 equatorial; C9 on C6 axial; C19 on C18 equatorial; C2 on C4 axial; C5 on C4 equatorial; C17 on C18 equatorial	17.80

**CC(=O)[C@]12C[C@](C=O)([C@@H](O)c3cc[nH]c3)CC[C@H]1CCCN2**

conformer	shape	ΔE (kJ/mol)
1	C1-C2-C4-C5 -77°; C5-C6-C7-O8 -63°; C5-C6-C9-O10 54°; C6-C9-O10-H30 46°; C6-C9-C11-C12 92°; C2 on C4 equatorial; N22 on C4 axial; C7 on C6 axial; C9 on C6 equatorial; C19 on C18 equatorial; C2 on C4 axial; C5 on C4 equatorial; C17 on C18 axial; hydrogen bond O10-H···O8 1.97 Å	0.00
2	C1-C2-C4-C5 83°; C5-C6-C7-O8 143°; C5-C6-C9-O10 62°; C6-C9-O10-H30 162°; C6-C9-C11-C12 -69°; C2 on C4 equatorial; N22 on C4 axial; C7 on C6 axial; C9 on C6 equatorial; C19 on C18 equatorial; C2 on C4 axial; C5 on C4 equatorial; C17 on C18 axial	1.68
3	C1-C2-C4-C5 -78°; C5-C6-C7-O8 -54°; C5-C6-C9-O10 177°; C6-C9-O10-H30 178°; C6-C9-C11-C12 -80°; C2 on C4 equatorial; N22 on C4 axial; C7 on C6 axial; C9 on C6 equatorial; C19 on C18 equatorial; C2 on C4 axial; C5 on C4 equatorial; C17 on C18 axial	2.28
4	C1-C2-C4-C5 -79°; C5-C6-C7-O8 135°; C5-C6-C9-O10 174°; C6-C9-O10-H30 174°; C6-C9-C11-C12 92°; C2 on C4 equatorial; N22 on C4 axial; C7 on C6 axial; C9 on C6 equatorial; C19 on C18 equatorial; C2 on C4 axial; C5 on C4 equatorial; C17 on C18 axial	11.57
5	C1-C2-C4-C5 -76°; C5-C6-C7-O8 -41°; C5-C6-C9-O10 -68°; C6-C9-O10-H30 162°; C6-C9-C11-C12 -81°; C2 on C4 equatorial; N22 on C4 axial; C7 on C6 axial; C9 on C6 equatorial; C19 on C18 equatorial; C2 on C4 axial; C5 on C4 equatorial; C17 on C18 axial	12.38